# Computed bonds broken and formed (gas phase, 298.15 K, bond dissociation enthalpies in kJ/mol, machine-learned potential, ±2 kJ/mol)

CCc1cccc(P(C)(C)=O)c1 + Br -> CC(Br)c1cccc(P(C)(C)=O)c1 + [H][H]
Broken: C-H in CCc1cccc(P(C)(C)=O)c1 366.0, Br-H in Br 364.7
Formed: C-Br in CC(Br)c1cccc(P(C)(C)=O)c1 244.9, H-H in [H][H] 435.4
ΔH = 730.7 - 680.3 = 50.4 kJ/mol